Computed reaction enthalpies from bond strengths (gas phase, 298.15 K, bond dissociation enthalpies in kJ/mol, machine-learned potential, ±2 kJ/mol):

C=CN1CCC(C#N)CC1=O + water (O) -> vinyl alcohol (C=CO) + N#CC1CCNC(=O)C1; broken C-N in C=CN1CCC(C#N)CC1=O 453.8, O-H in water (O) 496.4; formed C-O in vinyl alcohol (C=CO) 458.8, N-H in N#CC1CCNC(=O)C1 454.6; ΔH 950.2 - 913.4 = 36.8 kJ/mol

C=CN1CCC(C(=O)OC)CC1=O + hydrogen chloride (Cl) -> COC(=O)C1CCN(Cl)C(=O)C1 + ethylene (C=C); broken N-C in C=CN1CCC(C(=O)OC)CC1=O 451.9, Cl-H in hydrogen chloride (Cl) 431.1; formed N-Cl in COC(=O)C1CCN(Cl)C(=O)C1 264.1, C-H in ethylene (C=C) 462.1; ΔH 883.0 - 726.2 = 156.8 kJ/mol

C=CN1CCC(C(F)(F)F)CC1=O + chloromethane (CCl) -> propene (C=CC) + O=C1CC(C(F)(F)F)CCN1Cl; broken C-N in C=CN1CCC(C(F)(F)F)CC1=O 453.4, C-Cl in chloromethane (CCl) 349.7; formed C-C in propene (C=CC) 423.0, N-Cl in O=C1CC(C(F)(F)F)CCN1Cl 264.8; ΔH 803.1 - 687.8 = 115.3 kJ/mol